Calculated electron affinities of radicals (isolated molecules, 298.15 K, machine-learned potential, ±0.6 kcal/mol):

| radical | anion | electron affinity (kcal/mol) |
| --- | --- | --- |
| [O]c1nc(-c2ccccc2)cs1 | [O-]c1nc(-c2ccccc2)cs1 | 63.9 |
| [CH2]C(=O)CC(=O)Nc1cccc(C=O)c1 | [CH2-]C(=O)CC(=O)Nc1cccc(C=O)c1 | 68.7 |
| N#Cc1ccnc([S])c1 | N#Cc1ccnc([S-])c1 | 72.9 |
| CC(=O)[CH]C(=O)Nc1cccc(C=O)c1 | CC(=O)[CH-]C(=O)Nc1cccc(C=O)c1 | 75.2 |
| CC(=O)CC(=O)[N]c1cccc(C=O)c1 | CC(=O)CC(=O)[N-]c1cccc(C=O)c1 | 79.1 |